Distorted molecules: computed positions (nm) and forces (kJ/mol/nm, ±9); atoms in the order of the SMILES, hydrogens last

# CC(=O)OC/N=C/c1ccc(C#N)cc1

Energy above the relaxed shape: 318.2 kJ/mol

atom x y z Fx Fy Fz
C1 0.3910 0.0236 -0.2880 783 -2968 -1147
C2 0.2493 0.0314 -0.3275 404 2035 -1660
O3 0.2071 0.0615 -0.4374 269 -657 -69
O4 0.1745 0.0257 -0.2229 -2955 -912 2152
C5 0.0269 0.0384 -0.2514 764 -2528 1004
N6 -0.0592 0.0215 -0.1364 495 589 -1404
C7 -0.0115 0.0043 -0.0208 6424 -177 -3154
C8 -0.0886 -0.0071 0.0882 -2902 -1272 8132
C9 -0.0287 -0.0372 0.2289 1982 524 -4582
C10 -0.0992 -0.0499 0.3434 -4059 997 -5847
C11 -0.2410 -0.0400 0.3297 -2001 470 2022
C12 -0.3285 -0.0511 0.4605 11730 901 -17134
N13 -0.3884 -0.0545 0.5464 -9989 -655 14419
C14 -0.3065 -0.0080 0.2093 1599 -152 -731
C15 -0.2271 0.0049 0.0876 -1264 54 526
H16 0.4018 -0.0687 -0.2257 175 554 -632
H17 0.4524 0.0175 -0.3794 -156 9 622
H18 0.4224 0.1005 -0.2259 268 1641 888
H19 0.0206 0.1337 -0.2903 -691 1799 -896
H20 -0.0004 -0.0407 -0.3243 284 688 282
H21 0.1117 -0.0066 -0.0083 -3038 333 -84
H22 0.0847 -0.0507 0.2192 -1656 255 687
H23 -0.0595 -0.0675 0.4283 2646 -1194 5515
H24 -0.4142 0.0095 0.2034 460 -261 194
H25 -0.2790 0.0239 -0.0090 426 -72 900

# CC#CC1=C[C@@H](CC(C)=O)C1

Energy above the relaxed shape: 32.9 kJ/mol

atom x y z Fx Fy Fz
C1 -0.1011 -0.4753 0.1852 481 -882 1411
C2 -0.0700 -0.3545 0.1149 52 925 -508
C3 -0.0508 -0.2492 0.0578 76 -211 210
C4 -0.0187 -0.1292 -0.0092 -650 1543 -587
C5 -0.0879 -0.0148 -0.0453 -1338 -1895 1294
C6 0.0235 0.0470 -0.1170 1846 143 -1011
C7 0.0796 0.1741 -0.0574 -212 716 -886
C8 -0.0152 0.2916 -0.0777 2487 888 1822
C9 0.0286 0.4212 -0.0066 -1483 152 -1484
O10 -0.1140 0.2865 -0.1418 -2027 -306 -1356
C11 0.1101 -0.0806 -0.0758 -1606 -496 -1530
H12 -0.1737 -0.5362 0.1327 -230 1 -38
H13 -0.0107 -0.5383 0.1990 -454 383 -139
H14 -0.1380 -0.4527 0.2883 112 -182 -835
H15 -0.1932 0.0162 -0.0254 1011 -199 -305
H16 0.0102 0.0590 -0.2284 67 -150 1081
H17 0.0984 0.1657 0.0487 72 -195 382
H18 0.1754 0.2047 -0.1041 -351 -275 163
H19 0.0171 0.4111 0.0978 -83 -210 1202
H20 -0.0366 0.5039 -0.0410 345 -464 178
H21 0.1296 0.4459 -0.0277 952 98 -185
H22 0.1906 -0.0629 -0.0105 980 314 754
H23 0.1420 -0.1435 -0.1610 -47 302 370

# CP(C)[C@@H]1CC[C@@H]1P(C)C

Energy above the relaxed shape: 148.4 kJ/mol

atom x y z Fx Fy Fz
C1 -0.1793 0.0092 -0.2880 -2538 -285 1508
P2 -0.0837 0.0805 -0.1521 1605 1192 -1579
C3 0.0660 0.1280 -0.2695 -907 845 5656
C4 -0.0135 -0.0696 -0.0721 -1735 893 -839
C5 -0.1069 -0.1475 0.0244 -1564 -467 -2751
C6 0.0095 -0.1699 0.1114 955 -2442 -850
C7 0.0817 -0.0568 0.0421 2919 -479 -377
P8 0.1094 0.1035 0.1199 -1465 707 -152
C9 -0.0504 0.1243 0.2091 -1205 934 964
C10 0.2014 0.0450 0.2591 3554 1668 330
H11 -0.1331 -0.0709 -0.3390 714 -616 -804
H12 -0.2655 -0.0365 -0.2332 271 57 -557
H13 -0.2278 0.0826 -0.3535 567 -65 86
H14 0.1395 0.1613 -0.1934 -81 244 -703
H15 0.0428 0.2019 -0.3353 -817 2183 -1502
H16 0.1073 0.0516 -0.3182 1242 -3331 -1817
H17 0.0239 -0.1300 -0.1505 518 -916 -682
H18 -0.1611 -0.2309 -0.0245 425 147 522
H19 -0.1820 -0.0806 0.0588 -549 569 774
H20 -0.0082 -0.1691 0.2110 -444 590 3208
H21 0.0472 -0.2754 0.0979 248 1158 -393
H22 0.1860 -0.0801 0.0089 -527 -56 305
H23 -0.1370 0.1554 0.1461 744 -457 43
H24 -0.0431 0.2112 0.2805 233 -828 -470
H25 -0.0812 0.0350 0.2696 358 654 -527
H26 0.1645 -0.0324 0.3158 -1204 -1867 965
H27 0.3062 0.0150 0.2271 -1100 265 189
H28 0.2202 0.1276 0.3316 -214 -297 -547

# O=[N+]([O-])Cc1cccc(Cc2ccccc2)c1

Energy above the relaxed shape: 27.3 kJ/mol

atom x y z Fx Fy Fz
O1 -0.4281 0.2714 -0.0429 -8 12 1
N2 -0.3329 0.2255 -0.1039 -21 -50 25
O3 -0.2576 0.2886 -0.1761 29 30 -29
C4 -0.3035 0.0792 -0.0849 -11 18 8
C5 -0.2122 0.0625 0.0329 19 0 -20
C6 -0.2648 0.0530 0.1616 -22 0 30
C7 -0.1792 0.0410 0.2700 7 0 -31
C8 -0.0414 0.0391 0.2502 23 -1 -7
C9 0.0125 0.0489 0.1222 -7 14 -11
C10 0.1621 0.0494 0.1005 5 182 -51
C11 0.2065 -0.0461 -0.0073 -403 -1229 959
C12 0.2563 0.0004 -0.1286 -41 -314 92
C13 0.2953 -0.0887 -0.2284 2 -15 -3
C14 0.2848 -0.2256 -0.2075 -96 183 218
C15 0.2350 -0.2731 -0.0865 -610 291 1526
C16 0.1930 -0.1869 0.0200 2409 2192 -5795
C17 -0.0745 0.0602 0.0138 9 6 34
H18 -0.2574 0.0460 -0.1772 4 -6 -5
H19 -0.3998 0.0318 -0.0690 -3 -5 -1
H20 -0.3720 0.0555 0.1763 7 -3 -6
H21 -0.2194 0.0331 0.3700 -12 -2 23
H22 0.0250 0.0297 0.3352 -6 -2 -3
H23 0.2113 0.0243 0.1946 8 7 2
H24 0.1941 0.1504 0.0740 -13 19 31
H25 0.2649 0.1070 -0.1452 -14 12 40
H26 0.3340 -0.0509 -0.3220 1 6 -10
H27 0.3152 -0.2948 -0.2847 -15 -19 45
H28 0.2269 -0.3795 -0.0694 44 -95 -122
H29 0.1568 -0.2212 0.1064 -1286 -1227 3069
H30 -0.0343 0.0672 -0.0866 3 -3 -9

# O[C@@H](/C=C\c1ccco1)Oc1ccccc1

Energy above the relaxed shape: 783.4 kJ/mol

atom x y z Fx Fy Fz
O1 -0.1518 0.0762 0.0536 -2317 2013 1993
C2 -0.0658 0.0561 -0.0486 2045 -3879 1171
C3 -0.1395 0.0147 -0.1678 6726 13560 774
C4 -0.1908 -0.0883 -0.1840 -9139 -17001 -4021
C5 -0.2165 -0.2184 -0.1010 1990 2312 1696
C6 -0.1946 -0.2446 0.0401 2647 17167 -4800
C7 -0.2222 -0.3576 0.0546 -3477 -18718 3561
C8 -0.2485 -0.4384 -0.0671 864 4950 3314
O9 -0.2459 -0.3356 -0.1550 -338 -443 -3158
O10 0.0163 0.1601 -0.0771 2612 1939 -523
C11 0.1376 0.1817 -0.0012 -2110 8 -2392
C12 0.2398 0.2657 -0.0493 -3179 -541 -3326
C13 0.3463 0.3072 0.0126 -8225 -9727 10809
C14 0.3516 0.2639 0.1567 -1796 -2505 -3226
C15 0.2617 0.1596 0.1979 935 1949 -348
C16 0.1488 0.1207 0.1133 -834 -2534 6477
H17 -0.2182 0.1497 0.0354 1379 -1366 51
H18 -0.0028 -0.0438 -0.0083 -1183 2413 -1085
H19 -0.1403 0.0914 -0.2471 -18 -416 359
H20 -0.2441 -0.1122 -0.2832 798 679 1223
H21 -0.1741 -0.1568 0.1054 -178 -1268 -272
H22 -0.2235 -0.4003 0.1539 -22 -606 -51
H23 -0.2773 -0.5372 -0.0907 -247 -383 -419
H24 0.2267 0.2974 -0.1494 -299 319 -981
H25 0.4037 0.3638 -0.0160 10183 9818 -5481
H26 0.4415 0.2693 0.2090 1131 746 1072
H27 0.2863 0.1303 0.3022 -911 -491 -915
H28 0.0553 0.0515 0.1630 2963 2003 -1500

# O=[N+]([O-])c1ccc(/N=C\C=C\C(F)F)cc1

Energy above the relaxed shape: 465.3 kJ/mol

atom x y z Fx Fy Fz
O1 0.0556 0.0818 0.4824 -5275 -8161 11962
N2 0.0887 0.1254 0.3912 7172 13623 -12262
O3 0.1341 0.2616 0.3941 -1307 -3758 -451
C4 0.1065 0.0779 0.2547 -1524 -5878 1264
C5 0.1665 0.1452 0.1512 -418 1838 920
C6 0.1841 0.0783 0.0353 -1718 -3079 -2696
C7 0.1239 -0.0543 0.0150 3547 506 -474
N8 0.1529 -0.1146 -0.1216 2469 878 5638
C9 0.0595 -0.1195 -0.1982 -5039 578 -3912
C10 -0.0791 -0.0571 -0.1852 -296 -707 -2244
C11 -0.1744 -0.0568 -0.2903 4322 166 5572
C12 -0.2949 0.0120 -0.2668 -3895 -2017 -1314
F13 -0.3244 0.0924 -0.3670 -49 1284 -429
F14 -0.4048 -0.0946 -0.2878 1883 1763 1126
C15 0.0922 -0.1380 0.1259 -721 4209 -62
C16 0.0661 -0.0743 0.2473 2763 5245 -2024
H17 0.1850 0.2535 0.1540 213 -743 445
H18 0.2205 0.1221 -0.0577 104 227 505
H19 0.0753 -0.1600 -0.2971 235 -361 -288
H20 -0.0894 -0.0056 -0.0915 -650 331 172
H21 -0.1541 -0.1122 -0.3730 169 -1161 -2384
H22 -0.3086 0.0586 -0.1704 -225 -51 132
H23 0.0422 -0.2214 0.1015 -995 -3502 -456
H24 0.0355 -0.1091 0.3397 -767 -1231 1261

# C=CCC[C@@H](Cl)OC

Energy above the relaxed shape: 131.4 kJ/mol

atom x y z Fx Fy Fz
C1 0.0439 0.2082 -0.1494 -2927 -5046 -2762
C2 0.0216 0.0703 -0.1863 2367 3253 2552
C3 0.1045 -0.0451 -0.1180 -2101 924 -5977
C4 0.0151 -0.1410 -0.0567 -114 -3323 1204
C5 -0.0656 -0.0820 0.0574 1083 -2014 773
Cl6 -0.1789 -0.2134 0.1175 -127 133 -98
O7 0.0164 -0.0449 0.1617 1705 -1359 -3105
C8 -0.0385 0.0354 0.2527 -1055 -561 3807
H9 -0.0265 0.2775 -0.1920 305 465 -121
H10 0.1040 0.2331 -0.0699 1345 532 1511
H11 -0.0439 0.0416 -0.2656 -473 81 -322
H12 0.1687 -0.0011 -0.0582 3039 1795 3061
H13 0.1616 -0.0829 -0.2084 -450 -273 1220
H14 -0.0534 -0.1827 -0.1303 -292 222 -49
H15 0.0702 -0.2377 -0.0220 -754 1735 -139
H16 -0.1285 -0.0050 0.0260 -984 1306 -414
H17 0.0398 0.0656 0.3224 18 231 -224
H18 -0.0882 0.1201 0.2136 -632 900 -487
H19 -0.1065 -0.0293 0.3156 46 1000 -432